Electron affinities of radicals (calculated, gas phase, 298.15 K, ±0.5 kcal/mol)

radical: anion | electron affinity (kcal/mol)
C=CC[C](C#N)C[SiH3]: C=CC[C-](C#N)C[SiH3] | 35.0
C=C[CH]S(=O)(=O)O: C=C[CH-]S(=O)(=O)O | 52.3
C=CCS([O])(=O)=O: C=CCS(=O)(=O)[O-] | 105.5
[NH]c1ccc(-c2ccno2)cc1: [NH-]c1ccc(-c2ccno2)cc1 | 51.3
O=C([CH]Br)C=CCC1CC1: O=C(C=CCC1CC1)[CH-]Br | 50.3
[O]Nc1cccnn1: [O-]Nc1cccnn1 | 35.9
O[N]c1cccnn1: O[N-]c1cccnn1 | 47.3